# Tautomeric equilibria, calculated (gas phase, 298.15 K, ±1.4 kJ/mol)

tautomer A	tautomer B	ΔH (A to B) (kJ/mol)	ΔG (A to B) (kJ/mol)
OCNC(=S)NF	OCN=C(S)NF	68	66
OCNC(=S)NF	OCNC(S)=NF	20	17